# Computed bond dissociation enthalpies (gas phase, 298.15 K, ±0.02 eV)

## N#CCCN(C=O)C[SiH3]

bond: radicals formed; bond dissociation enthalpy (eV)
C-C: [C]#N + [CH2]CN(C=O)C[SiH3]; 5.245
C-H: N#CC[CH]N(C=O)C[SiH3] + [H]; 4.168
C-H: N#CCCN([C]=O)C[SiH3] + [H]; 4.135
C-H: N#C[CH]CN(C=O)C[SiH3] + [H]; 4.117
Si-H: N#CCCN(C=O)C[SiH2] + [H]; 4.004
C-N: N#CCC[N]C[SiH3] + [CH]=O; 3.898
C-N: N#CCC[N]C=O + [CH2][SiH3]; 3.889
C-N: [CH2]CC#N + O=C[N]C[SiH3]; 3.861
C-H: N#CCCN([CH][SiH3])C=O + [H]; 3.826
C-Si: [CH2]N(C=O)CCC#N + [SiH3]; 3.320
C-C: [CH2]C#N + [CH2]N(C=O)C[SiH3]; 3.287

## ClCc1cccs1

C-H: ClCc1cc[c]s1 + [H]; 5.106
C-H: ClCc1[c]ccs1 + [H]; 5.020
C-H: ClCc1c[c]cs1 + [H]; 5.017
C-C: [CH2]Cl + [c]1cccs1; 4.559
C-H: Cl[CH]c1cccs1 + [H]; 3.643
C-Cl: [Cl] + [CH2]c1cccs1; 2.962